## Vibrations of NCC(=C=O)CC(=O)O, C5H7NO3 (computed, isolated molecules, harmonic)

Harmonic vibrations (cm^-1): 50, 68, 109, 168, 231, 259, 314, 350, 431, 480, 546, 578, 676, 692, 819, 880, 894, 933, 978, 1005, 1041, 1164, 1187, 1245, 1308, 1323, 1326, 1406, 1442, 1466, 1472, 1506, 1651, 1822, 2184, 3031, 3038, 3080, 3131, 3291, 3497, 3585
Zero-point energy: 3.388 eV
Entropy at 298.15 K (vibrations below 60 cm^-1 counted as 60): 396.4 J/(mol K)
Rotational constants (GHz): 1.981, 1.276, 0.885